Conformers, calculated (isolated molecules, atoms numbered as in the SMILES, hydrogens last, ±0.4 kJ/mol):

CC(=O)N[C@]1(C(N)=O)CCCN[C@H]1C[C@H]1CCCNC1:

conformer	shape	relative energy (kJ/mol)
1	C1-C2-N4-C5 176°; C2-N4-C5-C6 69°; N4-C5-C6-N7 -33°; C5-C6-N7-H25 -170°; N12-C13-C14-C15 -88°; hydrogen bond N4-H···N19 2.21 Å; hydrogen bond N7-H···O3 1.88 Å; hydrogen bond N12-H···O8 2.28 Å	0.0
2	C1-C2-N4-C5 -172°; C2-N4-C5-C6 176°; N4-C5-C6-N7 163°; C5-C6-N7-H25 -12°; N12-C13-C14-C15 58°; hydrogen bond N4-H···O8 2.00 Å; hydrogen bond N7-H···N12 1.96 Å	16.3
3	C1-C2-N4-C5 169°; C2-N4-C5-C6 75°; N4-C5-C6-N7 -47°; C5-C6-N7-H25 -176°; N12-C13-C14-C15 -82°; hydrogen bond N7-H···O3 1.86 Å; hydrogen bond N12-H···O8 2.21 Å	24.6
4	C1-C2-N4-C5 -164°; C2-N4-C5-C6 56°; N4-C5-C6-N7 -166°; C5-C6-N7-H25 175°; N12-C13-C14-C15 -84°	26.2
5	C1-C2-N4-C5 -176°; C2-N4-C5-C6 174°; N4-C5-C6-N7 175°; C5-C6-N7-H25 -17°; N12-C13-C14-C15 -66°; hydrogen bond N4-H···O8 2.00 Å; hydrogen bond N7-H···N12 2.03 Å	26.9

CC(=O)N[C@]1(C(N)=O)CCCN[C@@H]1C[C@H]1CCCNC1:

conformer	shape	relative energy (kJ/mol)
1	C1-C2-N4-C5 -164°; C2-N4-C5-C6 155°; N4-C5-C6-N7 165°; C5-C6-N7-H25 -12°; N12-C13-C14-C15 53°; N4 on C5 equatorial; C6 on C5 axial; C14 on C13 axial; C14 on C15 equatorial; hydrogen bond N4-H···O8 1.94 Å; hydrogen bond N7-H···N12 1.93 Å	0.0
2	C1-C2-N4-C5 176°; C2-N4-C5-C6 76°; N4-C5-C6-N7 -46°; C5-C6-N7-H25 -173°; N12-C13-C14-C15 74°; hydrogen bond N7-H···O3 1.91 Å	16.1
3	C1-C2-N4-C5 170°; C2-N4-C5-C6 178°; N4-C5-C6-N7 -30°; C5-C6-N7-H25 -166°; N12-C13-C14-C15 171°; hydrogen bond N12-H···O3 2.16 Å	25.2
4	C1-C2-N4-C5 -168°; C2-N4-C5-C6 -63°; N4-C5-C6-N7 -39°; C5-C6-N7-H25 24°; N12-C13-C14-C15 50°; hydrogen bond N12-H···O8 2.18 Å	31.4

c1cc(CN[C@H]2OCCCS2)[nH]n1:

conformer	shape	relative energy (kJ/mol)
1	C2-C3-C4-N5 125°; C3-C4-N5-C6 97°; C4-N5-C6-O7 -55°; N5 on C6 equatorial; hydrogen bond N12-H···O7 2.03 Å	0.0
2	C2-C3-C4-N5 -148°; C3-C4-N5-C6 -167°; C4-N5-C6-O7 -51°; N5 on C6 equatorial	3.7
3	C2-C3-C4-N5 151°; C3-C4-N5-C6 -75°; C4-N5-C6-O7 163°; N5 on C6 equatorial	4.2
4	C2-C3-C4-N5 -113°; C3-C4-N5-C6 -86°; C4-N5-C6-O7 62°; hydrogen bond N12-H···O7 2.11 Å	8.8

C=C(C)c1nnnc(S(C)(=O)=O)c1N:

conformer	shape	relative energy (kJ/mol)
1	C1-C2-C4-N5 139°; N7-C8-S9-C10 31°; C8-C13-N14-H23 18°; hydrogen bond N14-H···O12 2.00 Å	0.0
2	C1-C2-C4-N5 -133°; N7-C8-S9-C10 38°; C8-C13-N14-H23 -179°; hydrogen bond N14-H···O11 2.00 Å	2.2

CC#Cc1cc(N)c(C(C)(C)[C@H](OC)OCC)cc1Cl:

conformer	shape	relative energy (kJ/mol)
1	C5-C6-N7-H25 141°; C6-C8-C9-C10 -165°; C8-C9-C12-O13 -64°; C9-C12-O13-C14 174°; C9-C12-O15-C16 -119°; hydrogen bond N7-H···O13 1.93 Å	0.0
2	C5-C6-N7-H25 -141°; C6-C8-C9-C10 45°; C8-C9-C12-O13 -175°; C9-C12-O13-C14 119°; C9-C12-O15-C16 -172°; hydrogen bond N7-H···O15 1.94 Å	0.2
3	C5-C6-N7-H25 -15°; C6-C8-C9-C10 -174°; C8-C9-C12-O13 -177°; C9-C12-O13-C14 174°; C9-C12-O15-C16 -115°	1.2
4	C5-C6-N7-H25 143°; C6-C8-C9-C10 -167°; C8-C9-C12-O13 51°; C9-C12-O13-C14 125°; C9-C12-O15-C16 -175°; hydrogen bond N7-H···O15 1.90 Å	1.4
5	C5-C6-N7-H25 -140°; C6-C8-C9-C10 44°; C8-C9-C12-O13 -162°; C9-C12-O13-C14 -70°; C9-C12-O15-C16 -167°; hydrogen bond N7-H···O15 1.97 Å	4.5

Nc1ccc(/C(=C/c2ccncc2)C2CC2)cc1:

conformer	shape	relative energy (kJ/mol)
1	H19-N1-C2-C3 158°; C4-C5-C6-C7 -29°; C6-C7-C8-C9 -151°; C5-C6-C14-C15 -55°	0.0
2	H19-N1-C2-C3 -158°; C4-C5-C6-C7 -118°; C6-C7-C8-C9 -144°; C5-C6-C14-C15 -9°	0.7
3	H19-N1-C2-C3 157°; C4-C5-C6-C7 -150°; C6-C7-C8-C9 -145°; C5-C6-C14-C15 -147°	1.8